## Deprotonation enthalpy by substituent, computed (gas phase, 298.15 K, from a machine-learned potential, ±2 kJ/mol)

substituent	molecule	product	deprotonation enthalpy (kJ/mol)
carboxy	O=CCOC(=O)NCC(=O)O	O=CCOC(=O)[N-]CC(=O)O	1398.6
nitro	O=CCOC(=O)NC[N+](=O)[O-]	O=CCOC(=O)[N-]C[N+](=O)[O-]	1405.0
cyano	N#CCNC(=O)OCC=O	N#CC[N-]C(=O)OCC=O	1407.6
methylsulfonyl	CS(=O)(=O)CNC(=O)OCC=O	CS(=O)(=O)C[N-]C(=O)OCC=O	1407.8
trifluoromethyl	O=CCOC(=O)NCC(F)(F)F	O=CCOC(=O)[N-]CC(F)(F)F	1423.6
carbamoyl	NC(=O)CNC(=O)OCC=O	NC(=O)C[N-]C(=O)OCC=O	1428.4
chloro	O=CCOC(=O)NCCl	O=CCOC(=O)[N-]CCl	1428.6
formyl	O=CCNC(=O)OCC=O	O=CC[N-]C(=O)OCC=O	1435.5
mercapto	O=CCOC(=O)NCS	O=CCOC(=O)[N-]CS	1436.0
acetamido	CC(=O)NCNC(=O)OCC=O	CC(=O)NC[N-]C(=O)OCC=O	1437.2
hydroxymethyl	O=CCOC(=O)NCCO	O=CCOC(=O)[N-]CCO	1437.8
acetyl	CC(=O)CNC(=O)OCC=O	CC(=O)C[N-]C(=O)OCC=O	1438.0
fluoro	O=CCOC(=O)NCF	O=CCOC(=O)[N-]CF	1439.9
acetoxy	CC(=O)OCNC(=O)OCC=O	CC(=O)OC[N-]C(=O)OCC=O	1444.3
ethynyl	C#CCNC(=O)OCC=O	C#CC[N-]C(=O)OCC=O	1446.9
methylthio	CSCNC(=O)OCC=O	CSC[N-]C(=O)OCC=O	1448.0
hydroxy	O=CCOC(=O)NCO	O=CCOC(=O)[N-]CO	1451.3
aminomethyl	NCCNC(=O)OCC=O	NCC[N-]C(=O)OCC=O	1454.4
methoxycarbonyl	COC(=O)CNC(=O)OCC=O	COC(=O)C[N-]C(=O)OCC=O	1455.8
benzyl	O=CCOC(=O)NCCc1ccccc1	O=CCOC(=O)[N-]CCc1ccccc1	1456.8
phenyl	O=CCOC(=O)NCc1ccccc1	O=CCOC(=O)[N-]Cc1ccccc1	1457.1
methoxy	COCNC(=O)OCC=O	COC[N-]C(=O)OCC=O	1458.9
amino	NCNC(=O)OCC=O	NC[N-]C(=O)OCC=O	1459.3
vinyl	C=CCNC(=O)OCC=O	C=CC[N-]C(=O)OCC=O	1459.8
dimethylamino	CN(C)CNC(=O)OCC=O	CN(C)C[N-]C(=O)OCC=O	1460.3
cyclopropyl	O=CCOC(=O)NCC1CC1	O=CCOC(=O)[N-]CC1CC1	1463.5
tert-butyl	CC(C)(C)CNC(=O)OCC=O	CC(C)(C)C[N-]C(=O)OCC=O	1465.7
isopropyl	CC(C)CNC(=O)OCC=O	CC(C)C[N-]C(=O)OCC=O	1467.6
ethyl	CCCNC(=O)OCC=O	CCC[N-]C(=O)OCC=O	1468.8
methyl	CCNC(=O)OCC=O	CC[N-]C(=O)OCC=O	1472.0
H	CNC(=O)OCC=O	C[N-]C(=O)OCC=O	1473.3